Computed conformers of c1cnc(CN[C@@H]2CNCC[C@@H]3CCCC[C@@H]32)cn1 (gas phase, atoms numbered as in the SMILES, hydrogens last, from a machine-learned potential, ±0.4 kJ/mol):

conformer: shape, energy above the lowest (kJ/mol)
1: N3-C4-C5-N6 71°; C4-C5-N6-C7 61°; C5-N6-C7-C8 -103°; C11 on C12 equatorial; C7 on C17 axial, 0.00
2: N3-C4-C5-N6 -76°; C4-C5-N6-C7 -82°; C5-N6-C7-C8 -81°; C11 on C12 equatorial; C7 on C17 axial, 1.60
3: N3-C4-C5-N6 104°; C4-C5-N6-C7 179°; C5-N6-C7-C8 -68°; C11 on C12 equatorial; C7 on C17 axial, 3.53
4: N3-C4-C5-N6 130°; C4-C5-N6-C7 -76°; C5-N6-C7-C8 -80°; hydrogen bond N6-H···N9 2.21 Å, 7.74
5: N3-C4-C5-N6 -155°; C4-C5-N6-C7 -171°; C5-N6-C7-C8 -70°, 10.38